Geometry and vibrations (calculated, gas phase, Å, at the energy minimum)

C1C[C@@H]2CC[C@H]3CCSCC[C@]23C1, C12H20S

33
C1C[C@@H]2CC[C@H]3CCSCC[C@]23C1 C12H20S
H -2.5429 1.1304 1.7388
C 0.1365 0.6102 -2.4608
H 0.8258 2.1623 1.4736
H 1.0577 3.7243 -0.6363
C 0.0106 -0.2156 -0.0356
H 2.1082 -0.0479 -0.7716
H 1.8950 -2.3949 -0.9515
C -1.8524 -0.9428 1.3502
H -0.1125 -1.4039 -1.8666
H -1.0965 0.6364 2.6150
H -0.3068 0.4642 -3.4466
H 0.2737 -3.3535 1.2017
S -0.1340 2.3834 -2.1471
C -0.4387 -0.4302 -1.4915
H 0.1448 -1.0629 1.8672
H 1.7474 2.1166 -0.7139
H -2.5531 -1.0660 0.5213
C -0.4317 -1.3001 0.9606
H -2.2310 -1.5006 2.2056
C 1.6108 -2.0330 0.0358
H 1.9289 -0.0712 0.9750
C 0.2045 -2.5739 0.4450
C -1.6228 0.5515 1.6605
H -0.5707 3.1114 0.9825
C 1.5257 -0.4714 0.0435
H 1.2103 0.4657 -2.5778
H -1.5290 -0.4171 -1.5468
H 2.3770 -2.3779 0.7286
C 0.8106 2.6633 -0.6205
C 0.0839 2.2907 0.6804
H -0.3289 -2.9893 -0.4095
C -0.7457 1.0404 0.4884
H -1.4548 1.3014 -0.2974

Frequencies (harmonic, cm-1): 103, 135, 171, 195, 228, 247, 262, 278, 313, 352, 394, 440, 466, 520, 539, 560, 577, 618, 657, 701, 722, 763, 781, 850, 879, 893, 901, 926, 938, 951, 966, 984, 993, 1010, 1020, 1043, 1051, 1078, 1101, 1128, 1135, 1164, 1177, 1186, 1210, 1219, 1232, 1238, 1250, 1263, 1273, 1290, 1306, 1308, 1319, 1320, 1331, 1337, 1352, 1360, 1367, 1401, 1423, 1453, 1462, 1470, 1488, 1493, 1499, 1500, 1511, 1514, 1526, 2949, 3021, 3027, 3028, 3044, 3047, 3051, 3053, 3057, 3063, 3066, 3069, 3076, 3092, 3093, 3099, 3104, 3109, 3115, 3121
Zero-point energy: 792 kJ/mol
Entropy at 298.15 K (vibrations below 60 cm^-1 counted as 60): 428.3 J/(mol K)
Rotational constants (GHz): 1.115, 0.612, 0.510

C1C[C@@H]2CC[C@@H]3CNC[C@H]3[C@H]2C1, C11H19N

31
C1C[C@@H]2CC[C@@H]3CNC[C@H]3[C@H]2C1 C11H19N
C 0.9502 -0.2986 -2.9140
H -1.6008 1.1071 0.5523
H 1.2486 2.1322 0.6319
H -1.4724 0.8562 3.0704
H 0.1654 0.6258 3.6825
H -0.5463 -1.8712 -2.6425
C -0.6718 -2.0065 0.1201
H -0.5162 -2.0178 2.3051
N -0.0673 2.2553 2.3247
H 1.2299 -1.1212 -0.3115
H -0.2196 3.0847 0.3759
C -0.1485 -0.0122 1.6072
C 0.7313 0.8541 -1.9018
H 0.4118 -0.1083 -3.8410
C -0.8684 -1.3483 1.5193
C -0.2722 0.2679 -0.9120
C 0.4201 -1.5832 -2.2227
H 1.6654 1.0879 -1.3880
H 1.0931 -2.4313 -2.3426
H 0.3825 1.7692 -2.3789
C -0.4134 0.8939 2.7985
H -1.2329 0.1977 -1.4363
H -1.9322 -1.1820 1.7060
H -0.2665 -3.0133 0.2293
C 0.2346 -1.1687 -0.7683
C 0.1812 2.1985 0.8680
H 0.9326 -0.1819 1.5564
H -1.6385 -2.1138 -0.3790
H 0.7429 2.6055 2.8114
C -0.5260 0.9171 0.4537
H 2.0031 -0.3949 -3.1742

Frequencies (harmonic, cm-1): 39, 95, 115, 161, 166, 214, 279, 317, 380, 398, 452, 494, 571, 611, 644, 707, 746, 777, 791, 843, 860, 908, 917, 937, 956, 965, 971, 989, 1012, 1028, 1067, 1083, 1104, 1118, 1132, 1136, 1167, 1176, 1183, 1186, 1196, 1232, 1252, 1267, 1275, 1285, 1297, 1307, 1316, 1328, 1330, 1336, 1339, 1358, 1364, 1372, 1404, 1405, 1409, 1416, 1446, 1489, 1493, 1502, 1512, 1520, 1522, 1531, 2979, 2994, 3000, 3005, 3011, 3022, 3024, 3036, 3039, 3045, 3064, 3064, 3073, 3080, 3086, 3088, 3096, 3114, 3572
Zero-point energy: 757 kJ/mol
Entropy at 298.15 K (vibrations below 60 cm^-1 counted as 60): 423.0 J/(mol K)
Rotational constants (GHz): 1.668, 0.744, 0.549